**Enthalpies of isomers, computed (isolated molecules, 298.15 K)**

**C9H12F2N4O2S (±0.8 kcal/mol)**

isomer                                        ΔH relative to the lowest isomer listed (kcal/mol)
C[C@@H](C(=O)N(C)[C@@H](C(N)=O)C(F)F)c1ncsn1  0.0
C[C@@H](CC(F)F)[C@]1(/C=N/c2nnno2)CSCO1       87.6

**C8H15NOSi (±0.2 kcal/mol)**

isomer                       ΔH relative to the lowest isomer listed (kcal/mol)
C=C(/C=C/[Si](C)(C)C)C(N)=O  0.0
C=C(/C=C\[Si](C)(C)C)C(N)=O  2.2

**C16H25N5O3 (±0.3 kcal/mol)**

isomer                                                            ΔH relative to the lowest isomer listed (kcal/mol)
CN(C)[C@@H]1C[C@@](O)(NC(=O)[C@@]23CCC[C@@H]2C[C@H]3N)Cc2onnc21   0.0
CN(C)[C@@H]1C[C@@](O)(NC(=O)[C@]23CCC[C@H]2C[C@@H]3N)Cc2onnc21    0.5
CN(C)[C@@H]1C[C@@](O)(NC(=O)[C@@]23CCC[C@@H]2C[C@@H]3N)Cc2onnc21  1.3
CN(C)[C@@H]1C[C@@](O)(NC(=O)[C@@]23CCC[C@H]2C[C@@H]3N)Cc2onnc21   28.8